# Calculated bond strengths (isolated molecules, 298.15 K, from a machine-learned potential, ±0.5 kcal/mol)

## C=CCS(=O)(=O)NCC1CC1

| bond | radicals formed | bond dissociation enthalpy (kcal/mol) |
| --- | --- | --- |
| C-H | [CH]=CCS(=O)(=O)NCC1CC1 + hydrogen atom ([H]) | 112.2 |
| C-H | C=CCS(=O)(=O)NCC1[CH]C1 + hydrogen atom ([H]) | 109.3 |
| C-H | C=[C]CS(=O)(=O)NCC1CC1 + hydrogen atom ([H]) | 109.1 |
| C-H | C=CCS(=O)(=O)NC[C]1CC1 + hydrogen atom ([H]) | 107.7 |
| C-C | vinyl radical ([CH]=C) + [CH2]S(=O)(=O)NCC1CC1 | 103.5 |
| N-H | C=CCS(=O)(=O)[N]CC1CC1 + hydrogen atom ([H]) | 101.3 |
| C-C | [CH2]NS(=O)(=O)CC=C + [CH]1CC1 | 94.6 |
| C-H | C=CCS(=O)(=O)N[CH]C1CC1 + hydrogen atom ([H]) | 93.5 |
| C-H | C=C[CH]S(=O)(=O)NCC1CC1 + hydrogen atom ([H]) | 88.2 |
| C-N | C=CCS([NH])(=O)=O + [CH2]C1CC1 | 87.4 |
| N-S | C=CC[S](=O)=O + [NH]CC1CC1 | 75.6 |
| C-S | allyl radical ([CH2]C=C) + O=[S](=O)NCC1CC1 | 60.3 |

## OC(O)(CCl)c1ccncc1

| bond | radicals formed | bond dissociation enthalpy (kcal/mol) |
| --- | --- | --- |
| C-H | OC(O)(CCl)c1[c]cncc1 + hydrogen atom ([H]) | 113.9 |
| O-H | [O]C(O)(CCl)c1ccncc1 + hydrogen atom ([H]) | 109.7 |
| C-H | OC(O)(CCl)c1c[c]ncc1 + hydrogen atom ([H]) | 107.6 |
| C-H | OC(O)([CH]Cl)c1ccncc1 + hydrogen atom ([H]) | 100.0 |
| C-C | O[C](O)CCl + [c]1ccncc1 | 98.3 |
| C-O | hydroxyl radical ([OH]) + O[C](CCl)c1ccncc1 | 88.1 |
| C-Cl | [CH2]C(O)(O)c1ccncc1 + chlorine atom ([Cl]) | 85.7 |
| C-C | O[C](O)c1ccncc1 + [CH2]Cl | 75.9 |

## c1nc2nnncc2[nH]1

| bond | radicals formed | bond dissociation enthalpy (kcal/mol) |
| --- | --- | --- |
| C-H | [c]1nc2nnncc2[nH]1 + hydrogen atom ([H]) | 116.5 |
| C-H | [c]1nnnc2nc[nH]c12 + hydrogen atom ([H]) | 105.2 |
| N-H | C1=Nc2nnncc2[N]1 + hydrogen atom ([H]) | 104.4 |

## O=C(C[N+](=O)[O-])Nc1cccc(F)c1

| bond | radicals formed | bond dissociation enthalpy (kcal/mol) |
| --- | --- | --- |
| C-F | O=C(C[N+](=O)[O-])Nc1c[c]ccc1 + fluorine atom ([F]) | 126.1 |
| C-H | O=C(C[N+](=O)[O-])Nc1[c]c(F)ccc1 + hydrogen atom ([H]) | 116.4 |
| C-H | O=C(C[N+](=O)[O-])Nc1cc[c]c(F)c1 + hydrogen atom ([H]) | 115.7 |
| C-H | O=C(C[N+](=O)[O-])Nc1[c]ccc(F)c1 + hydrogen atom ([H]) | 114.4 |
| C-H | O=C(C[N+](=O)[O-])Nc1c[c]cc(F)c1 + hydrogen atom ([H]) | 113.1 |
| C-N | [NH]C(=O)C[N+](=O)[O-] + Fc1c[c]ccc1 | 112.7 |
| N-H | O=C(C[N+](=O)[O-])[N]c1cccc(F)c1 + hydrogen atom ([H]) | 97.8 |
| C-H | O=C([CH][N+](=O)[O-])Nc1cccc(F)c1 + hydrogen atom ([H]) | 95.4 |
| C-N | O=[C]C[N+](=O)[O-] + [NH]c1cccc(F)c1 | 86.7 |
| C-C | O=[C]Nc1cccc(F)c1 + [CH2][N+](=O)[O-] | 84.8 |
| C-N | [CH2]C(=O)Nc1cccc(F)c1 + O=[N+][O-] | 54.0 |

## O=C(O)N1CCOC([N+](=O)[O-])C1

| bond | radicals formed | bond dissociation enthalpy (kcal/mol) |
| --- | --- | --- |
| O-H | [O]C(=O)N1CCOC([N+](=O)[O-])C1 + hydrogen atom ([H]) | 109.8 |
| C-O | O=[C]N1CCOC([N+](=O)[O-])C1 + hydroxyl radical ([OH]) | 108.9 |
| C-H | O=C(O)N1C[CH]OC([N+](=O)[O-])C1 + hydrogen atom ([H]) | 100.9 |
| C-N | O=[C]O + O=[N+]([O-])C1C[N]CCO1 | 96.6 |
| C-H | O=C(O)N1[CH]COC([N+](=O)[O-])C1 + hydrogen atom ([H]) | 95.6 |
| C-H | O=C(O)N1CCO[C]([N+](=O)[O-])C1 + hydrogen atom ([H]) | 93.6 |
| C-H | O=C(O)N1[CH]C([N+](=O)[O-])OCC1 + hydrogen atom ([H]) | 92.5 |
| C-N | O=C(O)N1C[CH]OCC1 + O=[N+][O-] | 59.0 |

## CC(C)(C)CS(=O)(=O)NCO

| bond | radicals formed | bond dissociation enthalpy (kcal/mol) |
| --- | --- | --- |
| O-H | CC(C)(C)CS(=O)(=O)NC[O] + hydrogen atom ([H]) | 107.8 |
| N-H | CC(C)(C)CS(=O)(=O)[N]CO + hydrogen atom ([H]) | 105.0 |
| C-H | [CH2]C(C)(C)CS(=O)(=O)NCO + hydrogen atom ([H]) | 102.7 |
| C-H | CC(C)(C)[CH]S(=O)(=O)NCO + hydrogen atom ([H]) | 99.9 |
| C-H | CC(C)(C)CS(=O)(=O)N[CH]O + hydrogen atom ([H]) | 96.0 |
| C-O | [CH2]NS(=O)(=O)CC(C)(C)C + hydroxyl radical ([OH]) | 95.7 |
| C-N | CC(C)(C)CS([NH])(=O)=O + [CH2]O | 91.7 |
| C-C | tert-butyl radical (C[C](C)C) + [CH2]S(=O)(=O)NCO | 88.5 |
| C-C | methyl radical ([CH3]) + C[C](C)CS(=O)(=O)NCO | 84.1 |
| C-S | [CH2]C(C)(C)C + O=[S](=O)NCO | 76.4 |
| N-S | CC(C)(C)C[S](=O)=O + [NH]CO | 75.7 |